Computed heats of reaction (isolated molecules, 298.15 K, ±0.5 kcal/mol)

{"reaction": "CC(C#N)C(N)Cl + hydrogen chloride, Cl -> CC(C#N)CN + chlorine, ClCl", "delta_h_kcal_per_mol": 33.8, "gibbs_energy_of_reaction_kcal_per_mol": 32.9}
{"reaction": "ethane, CC + N#CCCN -> CC(C#N)CN + methane, C", "delta_h_kcal_per_mol": -4.1, "gibbs_energy_of_reaction_kcal_per_mol": -3.2}
{"reaction": "O=C(O)C1OOCCC1Br -> O=C(O)C1C=CCOO1 + hydrogen bromide, Br", "delta_h_kcal_per_mol": 17.2, "gibbs_energy_of_reaction_kcal_per_mol": 5.9}
{"reaction": "C1=CCOOC1 + carbon dioxide, O=C=O -> O=C(O)C1C=CCOO1", "delta_h_kcal_per_mol": 7.7, "gibbs_energy_of_reaction_kcal_per_mol": 18.0}